## Conformers (computed, gas phase, atoms numbered as in the SMILES, hydrogens last, ±0.1 kcal/mol)

### C=CC[C@@H]1C[C@@H]1Cl

conformer: shape | energy above the lowest (kcal/mol)
- 1: C1-C2-C3-C4 117°; C2-C3-C4-C5 154° | 0.00
- 2: C1-C2-C3-C4 -7°; C2-C3-C4-C5 157° | 0.44
- 3: C1-C2-C3-C4 119°; C2-C3-C4-C5 -84° | 0.68
- 4: C1-C2-C3-C4 -118°; C2-C3-C4-C5 159° | 0.74
- 5: C1-C2-C3-C4 -117°; C2-C3-C4-C5 6° | 2.46

### C=CC[C@@H]1C[C@H]1Cl

- 1: C1-C2-C3-C4 -4°; C2-C3-C4-C5 153° | 0.00
- 2: C1-C2-C3-C4 119°; C2-C3-C4-C5 155° | 0.47
- 3: C1-C2-C3-C4 -120°; C2-C3-C4-C5 -83° | 0.50
- 4: C1-C2-C3-C4 3°; C2-C3-C4-C5 -84° | 0.54
- 5: C1-C2-C3-C4 -119°; C2-C3-C4-C5 152° | 0.61

### C=CC[C@@H]1C[C@H]1NC(C)=O

- 1: C1-C2-C3-C4 126°; C2-C3-C4-C5 157°; C5-C6-N7-C8 153°; C6-N7-C8-C9 174° | 0.00
- 2: C1-C2-C3-C4 -120°; C2-C3-C4-C5 -84°; C5-C6-N7-C8 143°; C6-N7-C8-C9 173° | 0.56
- 3: C1-C2-C3-C4 119°; C2-C3-C4-C5 -84°; C5-C6-N7-C8 143°; C6-N7-C8-C9 173° | 0.67
- 4: C1-C2-C3-C4 109°; C2-C3-C4-C5 26°; C5-C6-N7-C8 141°; C6-N7-C8-C9 174° | 1.09
- 5: C1-C2-C3-C4 -119°; C2-C3-C4-C5 156°; C5-C6-N7-C8 150°; C6-N7-C8-C9 -12° | 1.34

### C=CC[C@@H]1C[C@@H]1S

- 1: C1-C2-C3-C4 -3°; C2-C3-C4-C5 154°; C5-C6-S7-H17 -140° | 0.00
- 2: C1-C2-C3-C4 116°; C2-C3-C4-C5 156°; C5-C6-S7-H17 -150° | 0.60
- 3: C1-C2-C3-C4 -120°; C2-C3-C4-C5 -83°; C5-C6-S7-H17 -146° | 0.80
- 4: C1-C2-C3-C4 117°; C2-C3-C4-C5 153°; C5-C6-S7-H17 68° | 0.92
- 5: C1-C2-C3-C4 3°; C2-C3-C4-C5 -85°; C5-C6-S7-H17 -145° | 0.92

### C=CC[C@@H]1C[C@H]1c1ccc(F)cc1

- 1: C1-C2-C3-C4 -119°; C2-C3-C4-C5 -83°; C5-C6-C7-C8 -148° | 0.00
- 2: C1-C2-C3-C4 118°; C2-C3-C4-C5 -83°; C5-C6-C7-C8 -150° | 0.26
- 3: C1-C2-C3-C4 118°; C2-C3-C4-C5 152°; C5-C6-C7-C8 126° | 0.52
- 4: C1-C2-C3-C4 -117°; C2-C3-C4-C5 152°; C5-C6-C7-C8 -37° | 0.56
- 5: C1-C2-C3-C4 3°; C2-C3-C4-C5 -84°; C5-C6-C7-C8 126° | 0.93

### CC#C[C@@H]1C[C@@H]1C(N)=O

- 1: C5-C6-C7-N8 -44°; C6-C7-N8-H17 -173° | 0.00
- 2: C5-C6-C7-N8 -43°; C6-C7-N8-H17 -173° | 0.02